## Computed enthalpies of homolysis of CC(N)c1nn[nH]n1 (isolated molecules, 298.15 K, from a machine-learned potential, ±0.5 kcal/mol)

bond: radicals formed; enthalpy of homolysis (kcal/mol)
C-C: [CH3] + N[CH]c1nn[nH]n1; 72.4
C-N: C[CH]c1nn[nH]n1 + [NH2]; 76.6
C-C: C[CH]N + [c]1nn[nH]n1; 106.9
C-H: [CH2]C(N)c1nn[nH]n1 + [H]; 102.9
C-H: C[C](N)c1nn[nH]n1 + [H]; 79.7
N-H: CC([NH])c1nn[nH]n1 + [H]; 101.6
N-H: CC(N)C1=N[N]N=N1 + [H]; 108.5